Computed effects of one substituent (isolated molecules):

**Length of the C#C bond**

substituent: molecule; length of the C#C bond (Å)
acetoxy: C#COC(C)=O; 1.199
trifluoromethyl: C#CC(F)(F)F; 1.201
difluoromethyl: C#CC(F)F; 1.202
H: C#C; 1.203
benzyl: C#CCc1ccccc1; 1.205
2-hydroxyethyl: C#CCCO; 1.206
4-nitrophenyl: C#Cc1ccc([N+](=O)[O-])cc1; 1.207
4-cyanophenyl: C#Cc1ccc(C#N)cc1; 1.207
4-methylphenyl: C#Cc1ccc(C)cc1; 1.207
vinyl: C#CC=C; 1.207
isopropenyl: C#CC(=C)C; 1.208
propynyl: C#CC#CC; 1.209

**Length of the C=O bond**

substituent: molecule; length of the C=O bond (Å)
phenoxy: CC(=O)COC(=O)OCOc1ccccc1; 1.199
H: COC(=O)OCC(C)=O; 1.203
methyl: CCOC(=O)OCC(C)=O; 1.203
4-methylphenyl: CC(=O)COC(=O)OCc1ccc(C)cc1; 1.203
2-thienyl: CC(=O)COC(=O)OCc1cccs1; 1.204
ethyl: CCCOC(=O)OCC(C)=O; 1.204
trimethylsilyl: CC(=O)COC(=O)OC[Si](C)(C)C; 1.204

phenyl: O=C(NCBr)c1cccc(-c2ccccc2)c1; 1.214
nitro: O=C(NCBr)c1cccc([N+](=O)[O-])c1; 1.214
trifluoromethyl: O=C(NCBr)c1cccc(C(F)(F)F)c1; 1.214
acetyl: CC(=O)c1cccc(C(=O)NCBr)c1; 1.214
tert-butyl: CC(C)(C)c1cccc(C(=O)NCBr)c1; 1.214
methylsulfonyl: CS(=O)(=O)c1cccc(C(=O)NCBr)c1; 1.215
ethynyl: C#Cc1cccc(C(=O)NCBr)c1; 1.215
mercapto: O=C(NCBr)c1cccc(S)c1; 1.215
formyl: O=Cc1cccc(C(=O)NCBr)c1; 1.215
ethyl: CCc1cccc(C(=O)NCBr)c1; 1.215
cyclopropyl: O=C(NCBr)c1cccc(C2CC2)c1; 1.215
carbamoyl: NC(=O)c1cccc(C(=O)NCBr)c1; 1.215